Geometry and vibrations, computed (gas phase, Å, at the energy minimum):

**CC(C)CC(=O)[N+](=O)[O-], C5H9NO3**

18
CC(C)CC(=O)[N+](=O)[O-] C5H9NO3
N 2.9926 -0.3917 -0.3755
H -2.7055 0.7869 1.0289
H -0.7587 1.4420 -0.3898
O 3.8127 -0.3406 -1.2653
C -1.6916 0.4793 1.2814
H 0.9680 0.5613 1.2776
C 0.5918 0.0024 0.4169
H -1.4990 -1.5092 -0.6101
H -1.3000 1.1769 2.0213
H 0.6220 -1.0458 0.7205
H -0.8128 -0.5323 -1.9158
O 1.4517 0.7535 -1.7257
C 1.5753 0.2046 -0.6876
H -2.4165 -0.1673 -1.2896
O 3.1536 -0.8526 0.7461
C -0.8189 0.4372 0.0338
H -1.7480 -0.5075 1.7440
C -1.4167 -0.4971 -1.0111

Vibrational wavenumbers, cm⁻¹: 30, 54, 104, 142, 229, 250, 261, 328, 360, 400, 408, 432, 512, 657, 744, 847, 853, 892, 937, 974, 986, 1035, 1133, 1168, 1209, 1253, 1322, 1359, 1370, 1403, 1411, 1428, 1445, 1496, 1503, 1514, 1521, 1625, 1895, 3032, 3034, 3047, 3052, 3090, 3105, 3111, 3119, 3128
Zero-point energy: 378 kJ/mol
Entropy at 298.15 K (vibrations below 60 cm^-1 counted as 60): 409.4 J/(mol K)
Rotational constants (GHz): 3.362, 0.898, 0.775

**CC(C)CC(=O)[SiH3], C5H12OSi**

19
CC(C)CC(=O)[SiH3] C5H12OSi
O 0.2910 1.6517 2.1868
H 1.5638 0.9327 -0.4988
H -1.2800 -0.8534 1.2549
H 1.7036 -0.0315 0.9853
H -1.2214 -2.2618 0.1953
H 0.0780 -1.9695 1.3536
Si -1.2359 2.3734 0.0627
H -0.5775 -0.2040 -1.0480
H 1.7749 -2.0900 -0.6095
H -0.9226 2.4912 -1.3763
C 1.0251 -1.5986 -1.2315
C 0.1474 -0.6881 -0.3836
C 0.1518 1.4215 0.9990
H 1.5460 -1.0368 -2.0065
H 0.4299 -2.3735 -1.7139
H -1.3609 3.7034 0.6767
C 0.9978 0.4035 0.2747
C -0.6171 -1.4866 0.6650
H -2.4940 1.6163 0.2141

Vibrational wavenumbers, cm⁻¹: 45, 76, 90, 130, 218, 231, 266, 330, 354, 391, 420, 461, 596, 644, 699, 843, 904, 915, 935, 954, 958, 968, 982, 1056, 1137, 1194, 1202, 1246, 1292, 1366, 1384, 1410, 1427, 1465, 1492, 1501, 1512, 1514, 1699, 2246, 2255, 2288, 3003, 3018, 3030, 3032, 3084, 3104, 3108, 3113, 3115
Zero-point energy: 411 kJ/mol
Entropy at 298.15 K (vibrations below 60 cm^-1 counted as 60): 405.9 J/(mol K)
Rotational constants (GHz): 3.155, 1.236, 1.120

**CC(C)CC(=O)c1ccncc1, C10H13NO**

25
CC(C)CC(=O)c1ccncc1 C10H13NO
H -1.2545 -0.9993 -0.4690
H -2.6140 0.8473 -3.3354
C 1.1239 -1.6780 1.1528
C -0.4952 1.9907 -2.0339
H -0.0379 2.5301 -1.2070
H 0.9206 1.1346 2.9963
C 1.9860 -2.3663 2.0003
H 0.2393 -0.4783 -1.2096
H -2.1914 1.3234 -0.9183
C 0.7242 -0.3925 1.5049
H 0.7784 -2.1508 0.2454
C -2.0558 0.1519 -2.7093
H -1.0535 2.7064 -2.6367
C -0.2087 0.4347 0.6673
C -1.4097 0.8782 -1.5363
O -0.6048 1.5026 1.0850
C -0.6419 -0.1141 -0.6728
C 2.0747 -0.6261 3.4660
C 1.2141 0.1403 2.6943
H -1.2956 -0.3204 -3.3348
H 2.4739 -0.2342 4.3921
N 2.4643 -1.8631 3.1388
H 2.3083 -3.3687 1.7510
H -2.7425 -0.6244 -2.3710
H 0.2980 1.5759 -2.6603

Vibrational wavenumbers, cm⁻¹: 31, 49, 100, 120, 156, 223, 229, 260, 285, 352, 382, 396, 419, 437, 483, 590, 664, 674, 749, 808, 818, 854, 896, 912, 934, 972, 984, 990, 1008, 1010, 1032, 1086, 1106, 1125, 1160, 1208, 1234, 1246, 1257, 1260, 1331, 1355, 1371, 1407, 1408, 1423, 1440, 1456, 1495, 1502, 1512, 1521, 1527, 1607, 1642, 1750, 3014, 3026, 3028, 3050, 3064, 3097, 3104, 3112, 3130, 3177, 3181, 3210, 3217
Zero-point energy: 554 kJ/mol
Entropy at 298.15 K (vibrations below 60 cm^-1 counted as 60): 445.0 J/(mol K)
Rotational constants (GHz): 2.398, 0.455, 0.404

**CCC(=O)CC1CCC1, C8H14O**

23
CCC(=O)CC1CCC1 C8H14O
H 1.4333 1.1617 -0.1612
H 1.6490 -1.9544 -1.1872
C 0.9102 -0.8039 0.4209
C -2.6581 1.8617 -0.2369
C 2.3864 -2.8461 0.6442
O 0.3352 -1.1482 1.4304
H 1.5281 -3.4954 0.7979
H -0.9662 3.3720 -0.0745
H 0.4997 0.2993 -1.3587
H 2.8627 -0.9959 -0.3900
H -0.6038 1.3212 1.3010
H 3.1756 -3.4195 0.1622
C -0.6901 1.1389 0.2298
C -1.2305 2.3987 -0.4827
H -2.0076 -0.0748 -1.0150
H -3.3986 2.0034 -1.0199
H 2.7353 -2.5322 1.6258
H -2.4515 -0.2034 0.7001
C 0.5735 0.4939 -0.2840
C 2.0040 -1.6451 -0.1998
C -2.0438 0.4557 -0.0613
H -3.0594 2.2341 0.7043
H -0.9831 2.3783 -1.5453

Vibrational wavenumbers, cm⁻¹: 37, 49, 84, 109, 173, 206, 257, 316, 341, 426, 466, 622, 659, 736, 778, 789, 844, 873, 914, 936, 962, 984, 1007, 1019, 1042, 1092, 1137, 1144, 1164, 1203, 1222, 1256, 1258, 1266, 1276, 1289, 1304, 1338, 1386, 1417, 1422, 1454, 1467, 1484, 1491, 1501, 1508, 1518, 1770, 3013, 3030, 3045, 3048, 3050, 3056, 3065, 3069, 3079, 3112, 3125, 3133, 3136, 3140
Zero-point energy: 539 kJ/mol
Entropy at 298.15 K (vibrations below 60 cm^-1 counted as 60): 415.0 J/(mol K)
Rotational constants (GHz): 4.797, 0.730, 0.684